**Computed reaction energies (gas phase, 298.15 K, ±3 kJ/mol)**

reaction,type,heat of reaction (kJ/mol),Gibbs energy of reaction (kJ/mol),log10 K
CC(=O)OC(C)Cc1ccc(Cl)cc1 + O[N+](=O)[O-] = CC(=O)OC(C)Cc1ccc(Cl)c([N+](=O)[O-])c1 + O,nitration of the aromatic ring with nitric acid,-99,-92,16.1
CC(=O)OC(C)Cc1ccc(Cl)cc1 + ClCl = CC(=O)OC(C)Cc1ccc(Cl)cc1Cl + Cl,chlorination of the aromatic ring,-122,-119,20.8
C#Cc1cc2cccc(C#C)c2[nH]1 + C = C#C + C#Cc1cc2cccc(C)c2[nH]1,exchange of groups with methane,38,36,-6.4
C#Cc1cc2cccc(C#C)c2[nH]1 + C = C#C + C#Cc1cccc2cc(C)[nH]c12,exchange of groups with methane,28,27,-4.8